Conformers, calculated (isolated molecules, atoms numbered as in the SMILES, hydrogens last, from a machine-learned potential, ±0.4 kJ/mol)

NC(=O)c1ccccc1NC(=O)c1cc[nH]c1:

| conformer | shape | ΔE (kJ/mol) |
| --- | --- | --- |
| 1 | H18-N1-C2-O3 160°; N1-C2-C4-C5 -21°; C8-C9-N10-C11 7°; C9-N10-C11-O12 1°; N10-C11-C13-C14 0°; hydrogen bond N10-H···O3 1.82 Å | 0.0 |
| 2 | H18-N1-C2-O3 152°; N1-C2-C4-C5 147°; C8-C9-N10-C11 -11°; C9-N10-C11-O12 -1°; N10-C11-C13-C14 -2° | 21.9 |
| 3 | H18-N1-C2-O3 -14°; N1-C2-C4-C5 -146°; C8-C9-N10-C11 7°; C9-N10-C11-O12 4°; N10-C11-C13-C14 -172° | 26.2 |
| 4 | H18-N1-C2-O3 -16°; N1-C2-C4-C5 51°; C8-C9-N10-C11 -132°; C9-N10-C11-O12 -2°; N10-C11-C13-C14 9° | 29.4 |
| 5 | H18-N1-C2-O3 -162°; N1-C2-C4-C5 31°; C8-C9-N10-C11 -27°; C9-N10-C11-O12 157°; N10-C11-C13-C14 -26°; hydrogen bond N10-H···O3 1.99 Å | 31.0 |

COC(Br)(C[Si](C)(C)C)OC:

| conformer | shape | ΔE (kJ/mol) |
| --- | --- | --- |
| 1 | C1-O2-C3-Br4 68°; O2-C3-C5-Si6 -69°; C3-C5-Si6-C7 40°; O2-C3-O10-C11 -45° | 0.0 |
| 2 | C1-O2-C3-Br4 -70°; O2-C3-C5-Si6 -59°; C3-C5-Si6-C7 -169°; O2-C3-O10-C11 178° | 0.1 |
| 3 | C1-O2-C3-Br4 68°; O2-C3-C5-Si6 -160°; C3-C5-Si6-C7 -170°; O2-C3-O10-C11 -43° | 1.1 |
| 4 | C1-O2-C3-Br4 72°; O2-C3-C5-Si6 -55°; C3-C5-Si6-C7 24°; O2-C3-O10-C11 -175° | 2.4 |
| 5 | C1-O2-C3-Br4 -64°; O2-C3-C5-Si6 61°; C3-C5-Si6-C7 61°; O2-C3-O10-C11 177° | 14.7 |

C(#C[C@@H]1C[C@@H]2NCS[C@@H]2N1)c1ncn[nH]1:

| conformer | shape | ΔE (kJ/mol) |
| --- | --- | --- |
| 1 | differs in other angles | 0.0 |
| 2 | differs in other angles | 3.7 |
| 3 | differs in other angles | 5.9 |
| 4 | differs in other angles | 16.8 |
| 5 | differs in other angles | 22.8 |

C(#C[C@@H]1C[C@@H]2NCS[C@H]2N1)c1ncn[nH]1:

| conformer | shape | ΔE (kJ/mol) |
| --- | --- | --- |
| 1 | differs in other angles | 0.0 |
| 2 | differs in other angles | 3.4 |
| 3 | differs in other angles | 14.6 |
| 4 | differs in other angles | 16.7 |